Reaction energies (calculated, gas phase, 298.15 K, ±0.03 eV)

| reaction | type | heat of reaction (eV) | Gibbs energy of reaction (eV) |
| --- | --- | --- | --- |
| CC(=O)OCNCS(C)(=O)=O + ClCl → CC(=O)OC(Cl)NCS(C)(=O)=O + Cl | chlorination of a saturated carbon | -1.241 | -1.219 |
| CC(=O)OCNC[N+](=O)[O-] + O → CC(=O)O + O=[N+]([O-])CNCO | hydrolysis of the C(=O)-O bond | 0.075 | 0.026 |